Computed geometry and vibrations (gas phase, Å, at the energy minimum):

CC[C@@]1(S(C)(=O)=O)CCC[C@H]2CC[C@H]21, C11H20O2S:

Vibrational wavenumbers, cm⁻¹: 72, 98, 117, 131, 192, 200, 209, 229, 240, 267, 299, 306, 324, 336, 353, 371, 391, 444, 474, 514, 528, 582, 627, 698, 757, 777, 794, 822, 852, 887, 912, 918, 941, 958, 962, 969, 978, 996, 1015, 1070, 1077, 1090, 1096, 1131, 1134, 1158, 1163, 1192, 1209, 1237, 1246, 1256, 1260, 1276, 1286, 1310, 1327, 1345, 1351, 1352, 1368, 1378, 1391, 1399, 1408, 1428, 1462, 1463, 1483, 1484, 1497, 1499, 1503, 1506, 1512, 1519, 3012, 3016, 3035, 3041, 3050, 3051, 3062, 3064, 3066, 3072, 3074, 3100, 3105, 3108, 3114, 3123, 3128, 3138, 3165, 3182
Zero-point energy: 8.190 eV
Entropy at 298.15 K (vibrations below 60 cm^-1 counted as 60): 479.8 J/(mol K)
Rotational constants (GHz): 0.932, 0.544, 0.505

34
CC[C@@]1(S(C)(=O)=O)CCC[C@H]2CC[C@H]21
S 1.8971 0.2201 0.7285
H 0.5006 1.0525 -1.4622
C -0.1513 0.2851 -1.0372
H 0.8892 -1.1489 -2.4025
C 2.3644 1.9232 0.5704
H 3.4510 1.9010 0.6177
C 0.0041 -2.3788 0.1614
C -0.0791 -0.9714 -1.9411
C -0.4606 1.4051 2.7074
H -0.8681 0.5109 3.1753
H -1.6689 -2.1965 -1.1529
H 2.0436 2.3149 -0.3906
H -1.8893 1.5620 -1.7456
H -1.9328 -0.9808 -3.2355
H -2.3348 0.0265 -0.9810
C 0.0959 0.1696 0.4685
H 0.5726 1.4963 3.0341
H -1.6477 1.2598 0.9317
O 2.1824 -0.1719 2.0817
C -0.3848 -1.1807 1.0241
C -1.1803 -0.3193 -2.8098
H -0.0139 -1.3019 2.0406
C -0.5778 -2.2312 -1.2374
H -0.3434 -3.1015 -1.8518
H -1.0197 2.2605 3.0840
H 1.9619 2.5016 1.3956
H -0.3774 -3.2864 0.6312
H -1.4768 -1.1238 1.0821
O 2.5364 -0.4830 -0.3514
H -0.7596 0.3033 -3.5977
C -0.5896 1.3427 1.1894
H -0.2528 2.2815 0.7436
H 1.0893 -2.4723 0.1119
C -1.5799 0.5319 -1.5824

CC[C@@]1(S(N)(=O)=O)CC[C@H](Cl)SC1, C7H14ClNO2S2:

Vibrational wavenumbers, cm⁻¹: 56, 64, 102, 136, 162, 172, 202, 237, 251, 269, 285, 290, 325, 347, 370, 376, 398, 435, 492, 517, 543, 570, 636, 669, 705, 710, 749, 784, 844, 868, 896, 936, 961, 983, 1028, 1067, 1088, 1092, 1117, 1136, 1153, 1189, 1219, 1234, 1248, 1297, 1304, 1326, 1331, 1378, 1386, 1394, 1400, 1426, 1472, 1478, 1499, 1507, 1514, 1523, 1593, 3046, 3048, 3050, 3063, 3066, 3089, 3097, 3114, 3119, 3120, 3127, 3147, 3538, 3652
Zero-point energy: 5.952 eV
Entropy at 298.15 K (vibrations below 60 cm^-1 counted as 60): 489.7 J/(mol K)
Rotational constants (GHz): 0.891, 0.408, 0.370

27
CC[C@@]1(S(N)(=O)=O)CC[C@H](Cl)SC1
C -1.1685 2.0150 1.4454
C -1.7441 1.1334 0.3476
N 2.2192 0.7422 -1.6928
H -0.2098 1.4651 -1.1067
S 1.6080 -0.7023 -1.1882
H -1.9448 2.3354 2.1346
O 0.9283 -1.2853 -2.3038
H -2.0640 -1.7899 -0.3763
H 2.0239 0.8944 -2.6715
H -1.4275 -3.2612 0.3389
H -1.1792 0.0318 -1.4098
H 1.8710 -0.0542 1.6162
C 0.3757 -0.2454 0.0547
O 2.6620 -1.3969 -0.5139
Cl -0.5188 3.5376 0.7226
C -1.1487 -2.3521 -0.1918
H -0.6345 -1.2880 1.6018
C 1.1206 0.5644 1.1251
H -0.7258 -2.6330 -1.1526
H 3.2025 0.8145 -1.4761
C -0.6938 0.6126 -0.6278
H -2.2599 0.3045 0.8364
C -0.1619 -1.5589 0.6567
H -2.4879 1.7089 -0.2041
S 0.0473 1.1650 2.4480
H 0.6967 -2.1820 0.9131
H 1.6141 1.4245 0.6745

CC[C@@]1(S(N)(=O)=O)CCCO1, C6H13NO3S:

Vibrational wavenumbers, cm⁻¹: 70, 90, 118, 167, 173, 215, 255, 279, 296, 314, 336, 361, 414, 457, 522, 550, 570, 614, 659, 760, 789, 822, 876, 900, 935, 950, 963, 980, 1042, 1063, 1085, 1094, 1139, 1176, 1192, 1208, 1230, 1259, 1287, 1319, 1342, 1351, 1383, 1397, 1405, 1415, 1487, 1492, 1500, 1513, 1519, 1529, 1592, 3047, 3049, 3060, 3070, 3088, 3102, 3122, 3124, 3133, 3135, 3143, 3536, 3654
Zero-point energy: 5.500 eV
Entropy at 298.15 K (vibrations below 60 cm^-1 counted as 60): 435.6 J/(mol K)
Rotational constants (GHz): 1.418, 0.920, 0.752

24
CC[C@@]1(S(N)(=O)=O)CCCO1
C -0.2363 0.1916 -0.0156
O -2.1143 2.0098 -0.4217
C -0.4025 0.3745 1.4854
H 0.6585 0.0540 3.3336
H 1.0240 -1.1354 2.0827
O -1.5260 0.4487 -2.2745
H 2.5690 -0.4683 -0.2782
H -0.6209 1.4247 1.6781
H -3.2362 -0.1455 0.5361
O -0.0693 -1.1841 -0.3072
H 0.4310 -1.2158 -2.3189
H 1.3401 -2.3148 -1.2471
C 0.9113 -1.3210 -1.3454
H -1.2674 -0.2057 1.8128
C 1.8892 -0.1906 -1.0828
C 0.9593 0.9414 -0.6377
H 1.4155 1.6135 0.0843
H 0.6382 1.5308 -1.4935
C 0.8223 -0.0822 2.2664
S -1.7473 0.7104 -0.8876
N -2.9264 -0.3141 -0.4092
H -2.6955 -1.2805 -0.5927
H 2.4741 0.0701 -1.9616
H 1.7094 0.4886 1.9943

CC[C@@]1(S(N)(=O)=O)NO[C@@H](Cl)[C@@H]1P(C)C, C7H16ClN2O3PS:

Vibrational wavenumbers, cm⁻¹: 50, 74, 79, 90, 117, 130, 150, 177, 205, 216, 218, 228, 242, 248, 259, 273, 286, 302, 322, 332, 369, 410, 432, 457, 491, 520, 546, 618, 650, 695, 708, 733, 762, 776, 835, 842, 879, 880, 909, 931, 963, 974, 982, 1008, 1049, 1086, 1090, 1112, 1137, 1171, 1191, 1199, 1232, 1273, 1307, 1319, 1335, 1341, 1347, 1378, 1388, 1424, 1446, 1462, 1467, 1472, 1481, 1489, 1510, 1516, 1567, 3027, 3030, 3052, 3057, 3063, 3113, 3117, 3118, 3126, 3130, 3132, 3144, 3146, 3472, 3532, 3666
Zero-point energy: 6.700 eV
Entropy at 298.15 K (vibrations below 60 cm^-1 counted as 60): 554.8 J/(mol K)
Rotational constants (GHz): 0.581, 0.401, 0.328

31
CC[C@@]1(S(N)(=O)=O)NO[C@@H](Cl)[C@@H]1P(C)C
H -0.7313 -1.4409 -1.4516
C -0.2534 1.7304 1.3063
H 0.4733 -1.6202 3.8722
N 2.3981 1.1445 -0.2626
C -1.1208 -0.4329 -1.5784
C 0.0072 -0.8514 3.2564
H -0.9174 -2.5343 1.0320
H 0.5724 -3.2699 1.6499
H -1.0644 -1.0438 3.1935
S 1.4630 0.4443 -1.3988
C -1.2513 -0.1025 -3.0604
H -0.3034 -0.1909 -3.5847
P 0.8159 -0.8829 1.6086
O 1.7909 -0.9463 -1.4890
H -0.3822 2.3530 -1.6844
H 2.9316 1.9153 -0.6344
H 0.6019 1.9194 1.9483
H -1.3645 -0.0667 0.9337
C -0.3518 0.2969 0.7521
N -0.7868 1.8837 -0.8764
H -2.1056 -0.3920 -1.1115
C 0.1723 -2.4879 1.0043
H 0.1610 0.1100 3.7434
H -1.6304 0.9082 -3.2060
H -1.9591 -0.7900 -3.5197
Cl -1.7011 2.1054 2.3291
H 2.8995 0.4860 0.3154
C -0.2527 0.5309 -0.7647
O -0.1585 2.5896 0.2289
H 0.5292 -2.6686 -0.0071
O 1.5184 1.3036 -2.5444

CC[C@@]1(S(N)(=O)=O)NO[C@H](Cl)[C@@H]1P(C)C, C7H16ClN2O3PS:

Vibrational wavenumbers, cm⁻¹: 71, 88, 102, 106, 125, 137, 161, 179, 196, 207, 212, 231, 235, 246, 263, 284, 303, 316, 332, 356, 407, 425, 456, 478, 509, 561, 609, 619, 694, 704, 730, 742, 771, 780, 841, 849, 877, 883, 896, 930, 953, 976, 983, 1000, 1042, 1083, 1098, 1122, 1141, 1160, 1197, 1206, 1224, 1274, 1312, 1317, 1327, 1332, 1342, 1375, 1404, 1420, 1441, 1464, 1475, 1476, 1480, 1492, 1500, 1513, 1593, 3019, 3023, 3026, 3029, 3048, 3081, 3110, 3112, 3115, 3138, 3152, 3155, 3159, 3470, 3508, 3602
Zero-point energy: 6.719 eV
Entropy at 298.15 K (vibrations below 60 cm^-1 counted as 60): 542.7 J/(mol K)
Rotational constants (GHz): 0.585, 0.418, 0.359

31
CC[C@@]1(S(N)(=O)=O)NO[C@H](Cl)[C@@H]1P(C)C
N 1.3548 1.1441 1.2934
O -1.1268 1.6564 -1.5404
N 1.3253 1.8483 -1.6760
C -1.1597 0.7910 1.4335
H 1.9187 -1.9721 1.0971
H 0.3742 -3.5393 -2.3001
H -1.9790 -2.0707 -0.7870
H -1.9158 -2.0074 -2.5569
C -1.6471 -1.4791 -1.6421
H -0.2816 -1.3205 0.7096
C 1.7788 -0.9598 0.7367
C 0.6772 -2.9843 -1.4126
H -2.3868 1.9423 2.7567
S 0.0104 2.0041 -0.7473
H 1.7588 -3.0604 -1.3205
H 0.1991 -3.4387 -0.5424
H 1.3285 0.9751 -2.1942
C -1.5763 2.1194 2.0516
H 1.1366 1.6674 2.1353
H -2.1449 -0.5128 -1.6463
C 0.1183 0.7680 0.5803
H -0.7607 2.5911 2.6002
C 0.4016 -0.6932 0.1286
H 2.1762 1.9991 -1.1495
H -1.9714 0.3967 0.8192
H -0.9801 0.0618 2.2284
Cl 3.1439 -0.6824 -0.4295
O 0.1040 3.2715 -0.0995
P 0.1693 -1.2339 -1.6451
H -1.9159 2.8283 1.3028
O 1.8702 -0.1098 1.8161

CC[C@@]1(S(N)(=O)=O)NO[C@H](Cl)[C@H]1P(C)C, C7H16ClN2O3PS:

Vibrational wavenumbers, cm⁻¹: 33, 56, 64, 98, 114, 124, 160, 182, 200, 215, 219, 228, 236, 244, 273, 276, 294, 298, 320, 344, 389, 432, 444, 470, 505, 570, 580, 641, 686, 701, 729, 739, 772, 793, 835, 864, 883, 885, 910, 930, 942, 971, 986, 1004, 1054, 1062, 1084, 1091, 1126, 1169, 1198, 1205, 1237, 1297, 1315, 1324, 1342, 1344, 1346, 1386, 1408, 1415, 1463, 1464, 1469, 1477, 1480, 1481, 1512, 1532, 1602, 3028, 3031, 3039, 3062, 3083, 3103, 3116, 3118, 3119, 3126, 3129, 3130, 3144, 3368, 3547, 3662
Zero-point energy: 6.716 eV
Entropy at 298.15 K (vibrations below 60 cm^-1 counted as 60): 554.8 J/(mol K)
Rotational constants (GHz): 0.563, 0.390, 0.326

31
CC[C@@]1(S(N)(=O)=O)NO[C@H](Cl)[C@H]1P(C)C
H 0.8776 -2.1870 -1.7393
C 0.2589 0.1058 -3.5199
H -2.5421 -1.6243 2.4493
H -1.2695 -1.7666 0.4375
P -0.8098 -0.0063 -2.0284
H -1.9230 -0.1453 0.4721
H 0.6977 -0.8621 -3.7578
H -0.3676 0.4022 -4.3608
O -0.7053 2.0735 1.4101
C 1.2951 -1.5305 -0.9815
O 1.7522 1.7848 1.0708
C -1.6353 -1.0237 2.4165
C -1.1755 1.7785 -1.8218
H -0.1042 0.6266 3.5880
H -1.8259 2.0864 -2.6403
H -1.6917 1.9612 -0.8819
N 0.7017 1.0247 3.1306
H 1.5612 0.5395 3.3415
C 0.1924 -0.2848 0.7265
C -1.2197 -0.8142 0.9667
H 1.2734 0.6197 -0.9188
H 1.0594 0.8365 -3.3978
H -0.2671 2.3823 -1.8420
C 0.5613 -0.1935 -0.7804
Cl 3.0080 -1.2436 -1.4813
O 1.2468 -2.2184 0.2332
H 2.1048 -0.7725 1.2174
H -0.8644 -1.5524 2.9753
H -1.8696 -0.0787 2.9074
S 0.4907 1.3113 1.5427
N 1.1892 -1.2292 1.2664